## Enthalpies of isomers, calculated (gas phase, 298.15 K, ±1.1 kJ/mol)

### C17H24N2O

isomer	ΔH relative to the lowest isomer listed (kJ/mol)
O=C(N[C@H]1CNCC[C@@H]2CCCC[C@H]21)c1ccccc1	13.6
O=C(N[C@H]1CNCC[C@@H]2CCCC[C@@H]21)c1ccccc1	7.5
O=C(N[C@H]1CNCC[C@H]2CCCC[C@H]21)c1ccccc1	4.0
O=C(N[C@H]1CNCC[C@H]2CCCC[C@@H]21)c1ccccc1	0.0

### C8H7F3N4OS

isomer	ΔH relative to the lowest isomer listed (kJ/mol)
O/N=C\CSCC#Cc1n[nH]nc1C(F)(F)F	0.5
O/N=C/CSCC#Cc1n[nH]nc1C(F)(F)F	0.0

### C9H17Cl

isomer	ΔH relative to the lowest isomer listed (kJ/mol)
CC(C)[C@H]1CCCC[C@@H]1Cl	0.9
CC(C)[C@H]1CCCC[C@H]1Cl	0.0